Proton affinities, calculated (gas phase, 298.15 K, machine-learned potential, ±2 kJ/mol)

COC(=O)c1cnc(S(=O)(=O)C23CNCCC2C(NC(C)=O)C3)[nH]1:

{"ion_formed": "COC(=O)c1cnc(S(=O)(=O)C23C[NH2+]CCC2C(NC(C)=O)C3)[nH]1", "atom": "N", "proton_affinity_kj_per_mol": 994.4}
{"ion_formed": "COC(=O)c1c[nH+]c(S(=O)(=O)C23CNCCC2C(NC(C)=O)C3)[nH]1", "atom": "N", "proton_affinity_kj_per_mol": 968.7}
{"ion_formed": "COC(=O)c1cnc(S(=O)(=O)C23CNCCC2C(NC(C)=[OH+])C3)[nH]1", "atom": "O", "proton_affinity_kj_per_mol": 927.3}
{"ion_formed": "C[OH+]C(=O)c1cnc(S(=O)(=O)C23CNCCC2C(NC(C)=O)C3)[nH]1", "atom": "O", "proton_affinity_kj_per_mol": 727.7}

CC(=O)c1ccc(CN)nc1:

{"ion_formed": "CC(=O)c1ccc(CN)[nH+]c1", "atom": "N", "proton_affinity_kj_per_mol": 965.9}
{"ion_formed": "CC(=O)c1ccc(C[NH3+])nc1", "atom": "N", "proton_affinity_kj_per_mol": 940.7}
{"ion_formed": "CC(=[OH+])c1ccc(CN)nc1", "atom": "O", "proton_affinity_kj_per_mol": 857.4}

C=CCC(=O)C=CC(O)SC:

{"ion_formed": "C=CCC(=[OH+])C=CC(O)SC", "atom": "O", "proton_affinity_kj_per_mol": 870.7}
{"ion_formed": "C=CCC(=O)C=CC(O)[SH+]C", "atom": "S", "proton_affinity_kj_per_mol": 860.3}

C=CCC(=O)CC:

{"ion_formed": "C=CCC(=[OH+])CC", "atom": "O", "proton_affinity_kj_per_mol": 845.9}

O=C(C=C[N+](=O)[O-])Cc1cccs1:

{"ion_formed": "O=[N+]([O-])C=CC(=[OH+])Cc1cccs1", "atom": "O", "proton_affinity_kj_per_mol": 826.6}

C=CCCC(=NCC(C)C)OC:

{"ion_formed": "C=CCCC(=[NH+]CC(C)C)OC", "atom": "N", "proton_affinity_kj_per_mol": 985.4}
{"ion_formed": "C=CCCC(=NCC(C)C)[OH+]C", "atom": "O", "proton_affinity_kj_per_mol": 833.3}

CC(=O)OCCC(C)(C)C:

{"ion_formed": "CC(=[OH+])OCCC(C)(C)C", "atom": "O", "proton_affinity_kj_per_mol": 841.2}
{"ion_formed": "CC(=O)[OH+]CCC(C)(C)C", "atom": "O", "proton_affinity_kj_per_mol": 766.6}